Computed tautomeric equilibria (isolated molecules, 298.15 K, from a machine-learned potential, ±0.5 kcal/mol)

| tautomer A | tautomer B | ΔH (A to B) (kcal/mol) | ΔG (A to B) (kcal/mol) |
| --- | --- | --- | --- |
| NC(O)=CNS(=O)(=O)Cc1ccccc1 | NC(=O)CNS(=O)(=O)Cc1ccccc1 | -25.0 | -24.4 |
| N=C(O)CNS(=O)(=O)Cc1ccccc1 | NC(=O)CNS(=O)(=O)Cc1ccccc1 | -12.7 | -13.0 |
| N=C(O)CS(=O)(=O)NCBr | NC(=O)CS(=O)(=O)NCBr | -13.8 | -14.3 |
| NC(O)=CS(=O)(=O)NCBr | NC(=O)CS(=O)(=O)NCBr | -12.0 | -12.6 |
| N=C(O)CS(=O)(=O)NC=C(O)O | NC(=O)CS(=O)(=O)NCC(=O)O | -33.9 | -34.5 |
| NC(O)=CS(=O)(=O)NCC(=O)O | NC(=O)CS(=O)(=O)NCC(=O)O | -13.4 | -13.9 |
| N=C(O)CS(=O)(=O)NCC(=O)O | NC(=O)CS(=O)(=O)NCC(=O)O | -14.4 | -14.7 |
| NC(O)=CS(=O)(=O)NC=C(O)O | NC(=O)CS(=O)(=O)NCC(=O)O | -40.1 | -40.0 |
| N=C(O)CS(=O)(=O)NCC1CC1 | NC(=O)CS(=O)(=O)NCC1CC1 | -14.5 | -14.4 |
| NC(O)=CS(=O)(=O)NCC1CC1 | NC(=O)CS(=O)(=O)NCC1CC1 | -14.6 | -14.8 |
| NC(O)=CS(=O)(=O)NCCO | NC(=O)CS(=O)(=O)NCCO | -17.0 | -16.3 |
| N=C(O)CS(=O)(=O)NCCO | NC(=O)CS(=O)(=O)NCCO | -17.5 | -16.9 |
| N=C(O)CS(=O)(=O)NCCl | NC(=O)CS(=O)(=O)NCCl | -13.5 | -13.7 |
| NC(O)=CS(=O)(=O)NCCl | NC(=O)CS(=O)(=O)NCCl | -13.8 | -14.1 |
| NC(O)=CS(=O)(=O)NCc1ccccc1 | NC(=O)CS(=O)(=O)NCc1ccccc1 | -14.5 | -14.7 |
| N=C(O)CS(=O)(=O)NCc1ccccc1 | NC(=O)CS(=O)(=O)NCc1ccccc1 | -13.0 | -13.4 |
| NCCNS(=O)(=O)C=C(O)O | NCCNS(=O)(=O)CC(=O)O | -14.1 | -14.6 |
| NCCNS(=O)(=O)C=CO | NCCNS(=O)(=O)CC=O | -2.3 | -3.0 |
| NCCS(=O)(=O)NC=CO | NCCS(=O)(=O)NCC=O | -2.5 | -3.5 |
| N=C(O)CS(=O)(=O)NCN | NCNS(=O)(=O)CC(N)=O | -13.8 | -13.5 |
| NCNS(=O)(=O)C=C(N)O | NCNS(=O)(=O)CC(N)=O | -15.6 | -15.5 |
| NCNS(=O)(=O)C=CO | NCNS(=O)(=O)CC=O | -3.2 | -3.5 |